Isomers, calculated (gas phase, 298.15 K, ±0.2 kcal/mol)

**C9H11ClN2OS**

isomer: enthalpy above the lowest of these (kcal/mol)
CCO[C@@H]1C[C@]1(Cl)Sc1cnccn1: 0.6
CCO[C@@H]1C[C@@]1(Cl)Sc1cnccn1: 0.0

**C10H17NO2S2**

CC(=O)[C@@H]1CSC[C@@H]2[C@H]1CSC[C@@H]2NO: 4.3
CC(=O)[C@@H]1CSC[C@@H]2[C@@H]1CSC[C@H]2NO: 3.2
CC(=O)[C@@H]1CSC[C@@H]2[C@@H]1CSC[C@@H]2NO: 3.1
CC(=O)[C@@H]1CSC[C@@H]2[C@H]1CSC[C@H]2NO: 0.0

**C18H16N2O2S**

CNc1ccc(/C=N/OCC(=O)c2ccc3ccccc3c2)s1: 2.7
CNc1ccc(/C=N\OCC(=O)c2ccc3ccccc3c2)s1: 0.0

**C6H11BrO**

CO[C@@H]1CC[C@H](Br)C1: 0.9
CO[C@@H]1CC[C@@H](Br)C1: 0.0

**C10H13NOS**

C=C(CO/C=C/CN)c1cccs1: 0.5
C=C(CO/C=C\CN)c1cccs1: 0.0

**C12H22FNO**

C[C@@H]1C[C@H](CN)[C@@]2(F)CCOCC[C@H]2C1: 2.0
C[C@@H]1C[C@@H](CN)[C@]2(F)CCOCC[C@@H]2C1: 1.9
C[C@@H]1C[C@@H](CN)[C@@]2(F)CCOCC[C@@H]2C1: 0.3
C[C@@H]1C[C@@H](CN)[C@@]2(F)CCOCC[C@H]2C1: 0.0

**C5H13N2O3PS**

CP(C)[C@@H](N)[C@]1(S(N)(=O)=O)CO1: 0.6
CP(C)[C@@H](N)[C@@]1(S(N)(=O)=O)CO1: 0.0

**C11H15NS**

CN(C)C/C=C\c1cccc(S)c1: 1.9
CN(C)C/C=C/c1cccc(S)c1: 0.0